# Conformers of NS(=O)(=O)C(=O)c1nnn[nH]1 (computed, gas phase, atoms numbered as in the SMILES, hydrogens last, ±0.1 kcal/mol)

conformer: shape | relative energy (kcal/mol)
- 1: H12-N1-S2-O3 -47°; N1-S2-C5-O6 -20°; S2-C5-C7-N8 162°; hydrogen bond N11-H···O4 2.18 Å | 0.00
- 2: H12-N1-S2-O3 -170°; N1-S2-C5-O6 -135°; S2-C5-C7-N8 -14°; hydrogen bond N1-H···N8 2.28 Å | 0.04
- 3: H12-N1-S2-O3 -20°; N1-S2-C5-O6 129°; S2-C5-C7-N8 10° | 0.80
- 4: H12-N1-S2-O3 7°; N1-S2-C5-O6 0°; S2-C5-C7-N8 0° | 3.03